**Conformers (calculated, gas phase, atoms numbered as in the SMILES, hydrogens last, machine-learned potential, ±0.4 kJ/mol)**

CC(=O)Nc1csc(OC(C)=O)n1:

conformer  shape                                                                      energy above the lowest (kJ/mol)
1          C1-C2-N4-C5 -180°; C2-N4-C5-C6 0°; S7-C8-O9-C10 -98°; C8-O9-C10-C11 -175°  0.00
2          C1-C2-N4-C5 179°; C2-N4-C5-C6 1°; S7-C8-O9-C10 99°; C8-O9-C10-C11 175°     0.02
3          C1-C2-N4-C5 -177°; C2-N4-C5-C6 0°; S7-C8-O9-C10 -119°; C8-O9-C10-C11 11°   11.10
4          C1-C2-N4-C5 0°; C2-N4-C5-C6 -4°; S7-C8-O9-C10 97°; C8-O9-C10-C11 175°      19.25
5          C1-C2-N4-C5 3°; C2-N4-C5-C6 140°; S7-C8-O9-C10 -106°; C8-O9-C10-C11 -175°  19.62

O=C(O)C[C@@H]1C(=O)N[C@H]1[SiH3]:

conformer  shape                                                                                   energy above the lowest (kJ/mol)
1          O1-C2-O3-H11 0°; O1-C2-C4-C5 -2°; C2-C4-C5-C6 171°                                      0.00
2          O1-C2-O3-H11 -1°; O1-C2-C4-C5 8°; C2-C4-C5-C6 47°                                       5.31
3          O1-C2-O3-H11 0°; O1-C2-C4-C5 -97°; C2-C4-C5-C6 167°                                     6.08
4          O1-C2-O3-H11 180°; O1-C2-C4-C5 -134°; C2-C4-C5-C6 -79°; hydrogen bond O3-H···O7 1.80 Å  6.15
5          O1-C2-O3-H11 -1°; O1-C2-C4-C5 174°; C2-C4-C5-C6 173°                                    7.67

COC(CC(C)C)(OC)c1ccc(C#N)cc1:

conformer  shape                                                                                         energy above the lowest (kJ/mol)
1          C1-O2-C3-C4 179°; O2-C3-C4-C5 170°; C3-C4-C5-C6 -168°; O2-C3-O8-C9 59°; O2-C3-C10-C11 135°    0.00
2          C1-O2-C3-C4 56°; O2-C3-C4-C5 169°; C3-C4-C5-C6 -167°; O2-C3-O8-C9 -51°; O2-C3-C10-C11 150°    5.26
3          C1-O2-C3-C4 -171°; O2-C3-C4-C5 -67°; C3-C4-C5-C6 -93°; O2-C3-O8-C9 -62°; O2-C3-C10-C11 -157°  7.01
4          C1-O2-C3-C4 179°; O2-C3-C4-C5 175°; C3-C4-C5-C6 53°; O2-C3-O8-C9 56°; O2-C3-C10-C11 133°      11.44
5          C1-O2-C3-C4 -57°; O2-C3-C4-C5 91°; C3-C4-C5-C6 -149°; O2-C3-O8-C9 54°; O2-C3-C10-C11 19°      12.38

O/C(=C\C(F)F)CCc1ccccc1:

conformer  shape                                                                                       energy above the lowest (kJ/mol)
1          H15-O1-C2-C3 -2°; C2-C3-C4-F5 4°; O1-C2-C7-C8 65°; C2-C7-C8-C9 60°; C7-C8-C9-C10 81°        0.00
2          H15-O1-C2-C3 0°; C2-C3-C4-F5 -5°; O1-C2-C7-C8 -62°; C2-C7-C8-C9 180°; C7-C8-C9-C10 92°      3.10
3          H15-O1-C2-C3 -166°; C2-C3-C4-F5 124°; O1-C2-C7-C8 -70°; C2-C7-C8-C9 65°; C7-C8-C9-C10 66°   4.46
4          H15-O1-C2-C3 -164°; C2-C3-C4-F5 123°; O1-C2-C7-C8 -74°; C2-C7-C8-C9 62°; C7-C8-C9-C10 71°   4.49
5          H15-O1-C2-C3 0°; C2-C3-C4-F5 -111°; O1-C2-C7-C8 177°; C2-C7-C8-C9 -179°; C7-C8-C9-C10 -89°  5.47